Effects of one substituent, calculated (gas phase, 298.15 K, ±2 kJ/mol)

Bond dissociation enthalpy

{"substituent": "formyl", "molecule": "C=CN1CCC(C=O)C1", "product": "C=CN1CC[C](C=O)C1 + [H]", "bond_dissociation_enthalpy_kj_per_mol": 364}
{"substituent": "methylthio", "molecule": "C=CN1CCC(SC)C1", "product": "C=CN1CC[C](SC)C1 + [H]", "bond_dissociation_enthalpy_kj_per_mol": 382}
{"substituent": "carbamoyl", "molecule": "C=CN1CCC(C(N)=O)C1", "product": "C=CN1CC[C](C(N)=O)C1 + [H]", "bond_dissociation_enthalpy_kj_per_mol": 385}
{"substituent": "aminomethyl", "molecule": "C=CN1CCC(CN)C1", "product": "C=CN1CC[C](CN)C1 + [H]", "bond_dissociation_enthalpy_kj_per_mol": 404}
{"substituent": "hydroxymethyl", "molecule": "C=CN1CCC(CO)C1", "product": "C=CN1CC[C](CO)C1 + [H]", "bond_dissociation_enthalpy_kj_per_mol": 409}

{"substituent": "vinyl", "molecule": "C#CCCc1cccc(C=C)c1", "product": "C#CCCc1cc[c]c(C=C)c1 + [H]", "bond_dissociation_enthalpy_kj_per_mol": 470}
{"substituent": "mercapto", "molecule": "C#CCCc1cccc(S)c1", "product": "C#CCCc1cc[c]c(S)c1 + [H]", "bond_dissociation_enthalpy_kj_per_mol": 473}
{"substituent": "hydroxy", "molecule": "C#CCCc1cccc(O)c1", "product": "C#CCCc1cc[c]c(O)c1 + [H]", "bond_dissociation_enthalpy_kj_per_mol": 475}
{"substituent": "methoxycarbonyl", "molecule": "C#CCCc1cccc(C(=O)OC)c1", "product": "C#CCCc1cc[c]c(C(=O)OC)c1 + [H]", "bond_dissociation_enthalpy_kj_per_mol": 477}
{"substituent": "ethynyl", "molecule": "C#CCCc1cccc(C#C)c1", "product": "C#CCCc1cc[c]c(C#C)c1 + [H]", "bond_dissociation_enthalpy_kj_per_mol": 478}

Deprotonation enthalpy

{"substituent": "nitro", "molecule": "NCC(=O)NC[N+](=O)[O-]", "product": "N[CH-]C(=O)NC[N+](=O)[O-]", "deprotonation_enthalpy_kj_per_mol": 1522}
{"substituent": "cyano", "molecule": "N#CCNC(=O)CN", "product": "N#CCNC(=O)[CH-]N", "deprotonation_enthalpy_kj_per_mol": 1529}
{"substituent": "phenoxy", "molecule": "NCC(=O)NCOc1ccccc1", "product": "N[CH-]C(=O)NCOc1ccccc1", "deprotonation_enthalpy_kj_per_mol": 1540}
{"substituent": "methylthio", "molecule": "CSCNC(=O)CN", "product": "CSCNC(=O)[CH-]N", "deprotonation_enthalpy_kj_per_mol": 1554}
{"substituent": "ethynyl", "molecule": "C#CCNC(=O)CN", "product": "C#CCNC(=O)[CH-]N", "deprotonation_enthalpy_kj_per_mol": 1561}